# Calculated geometry (isolated molecules, Å, at the energy minimum)

## O=C(Nc1cc[nH]n1)c1cccc(OC(=O)c2ccccn2)c1, C16H12N4O3

35
O=C(Nc1cc[nH]n1)c1cccc(OC(=O)c2ccccn2)c1
C -0.9503 0.9750 -0.0810
C 1.9193 -0.7701 -1.7263
O -2.0444 0.5619 0.6698
N 6.1510 -1.7343 -3.0892
C -0.0742 -0.0084 -0.4983
H 1.9797 1.9458 -2.3685
C -0.7952 2.3008 -0.4631
N 3.1827 -0.3803 -2.0615
N -4.1760 -0.3262 1.9501
H 0.4000 3.6608 -1.6019
H -6.4724 -0.7996 4.3605
H 3.3523 -3.2886 -2.6028
H -1.4964 3.0486 -0.1271
C -4.8206 0.5769 4.5171
C -3.7113 1.0769 3.8506
H -3.0623 1.8218 4.2846
O -1.5216 1.9856 2.3451
H -5.8268 -1.5363 2.0808
N 5.3936 -0.6892 -2.7041
H 3.4567 0.5747 -1.9123
C -3.4360 0.5913 2.5758
C 1.0060 0.3392 -1.3065
C -5.2387 -0.7936 2.6035
H 7.1135 -1.5768 -3.3162
C 4.2021 -1.2303 -2.4781
C -2.2318 1.1377 1.8732
C 1.1752 1.6644 -1.7030
H 5.9408 -3.8226 -3.3938
C -5.6007 -0.3786 3.8818
C 0.2736 2.6365 -1.2828
O 1.5509 -1.9303 -1.7523
H -5.0689 0.9245 5.5095
C 4.1820 -2.6199 -2.7140
C 5.4713 -2.8985 -3.1087
H -0.2233 -1.0386 -0.2109

Rotational constants (GHz): 0.764, 0.086, 0.081

## O=C(O)[C@@H]1CCC[C@@H]1/C=N\O, C7H11NO3

22
O=C(O)[C@@H]1CCC[C@@H]1/C=N\O
H 0.5472 2.3653 -0.0950
O 1.2154 -1.8319 -0.2137
C 1.0933 1.4249 -0.0146
C 1.1209 -0.8770 -0.9432
H 2.0227 0.3137 1.5911
N -2.5096 -1.3914 -0.7593
C -0.1412 0.1759 1.6979
C 1.1629 0.9664 1.4475
C 0.2601 0.3345 -0.7080
H -1.5475 0.9012 0.2188
H -1.4269 -2.0490 0.7618
O 1.8403 -0.7651 -2.0785
H 2.0705 1.5662 -0.4731
O -2.6814 -0.2480 -1.5663
H 1.2773 1.8091 2.1261
H -0.1405 0.6627 -1.6642
H -0.7857 0.6679 2.4240
H -3.3876 -0.5249 -2.1537
H 2.3816 -1.5630 -2.1330
C -0.8443 0.0739 0.3305
C -1.6134 -1.1927 0.1273
H 0.0862 -0.8183 2.0776

Rotational constants (GHz): 1.423, 0.964, 0.766

## O=C(O)[C@@H]1CCC[C@H]1/C=N/O, C7H11NO3

22
O=C(O)[C@@H]1CCC[C@H]1/C=N/O
O 0.9244 2.9830 -2.0348
O 1.3349 -2.3666 1.0843
C -1.7867 -0.0942 -0.1361
C -0.9764 0.1048 1.1534
H -2.7632 -0.5353 0.0530
C 0.5150 -0.1107 0.7503
N 0.7856 1.9914 -1.0499
H 1.6044 -1.7514 3.2447
H -1.9438 0.8660 -0.6280
H 1.0038 3.7837 -1.5125
H 0.7250 0.7402 -2.6663
C 0.5067 -0.3935 -0.7562
O 1.2736 -0.9520 2.8162
C 1.0865 -1.2700 1.5173
H 1.1042 0.7708 0.9921
H -0.9089 -2.0071 -0.6492
H -1.1739 -0.9749 -2.0582
H -1.1221 1.0915 1.5854
C -0.8945 -0.9761 -1.0049
C 0.6968 0.8394 -1.5826
H -1.2710 -0.6251 1.9071
H 1.2795 -1.1139 -1.0250

Rotational constants (GHz): 1.750, 0.704, 0.640

## Cc1ccc(C#N)[nH]1, C6H6N2

14
Cc1ccc(C#N)[nH]1
C -1.1662 -0.7115 1.0145
N -0.5977 -3.8799 -0.6612
C -0.4811 -1.4052 0.0414
H 2.1197 1.6873 -0.3864
C 1.0515 1.8725 -0.4988
C -0.7051 0.6250 0.9690
N 0.3731 -0.5244 -0.5814
C -0.5512 -2.7666 -0.3396
H 0.8556 2.0944 -1.5477
H 0.9917 -0.7671 -1.3336
C 0.2454 0.7149 -0.0256
H 0.7993 2.7533 0.0851
H -1.0267 1.4386 1.5951
H -1.9085 -1.1312 1.6693

Rotational constants (GHz): 6.012, 1.339, 1.103